Enthalpies of isomers (computed, gas phase, 298.15 K)

**C10H18O2SSi (±1 kJ/mol)**

isomer	ΔH relative to the lowest isomer listed (kJ/mol)
C[Si](C)(C)C[C@H](O)[C@H](O)c1cccs1	1.7
C[Si](C)(C)C[C@H](O)[C@@H](O)c1cccs1	0.0

**C8H10N2O2 (±0.9 kJ/mol)**

isomer	ΔH relative to the lowest isomer listed (kJ/mol)
NC[C@H]1NC(=O)[C@@H]1c1ccco1	0.8
NC[C@H]1NC(=O)[C@H]1c1ccco1	0.0

**C7H12N2O2S (±2 kJ/mol)**

isomer	ΔH relative to the lowest isomer listed (kJ/mol)
C=CC[C@](N)(C#N)CS(C)(=O)=O	94.3
CC(=O)CC[C@](N)(C#N)[S@@](C)=O	77.7
CC(C)c1nc(S(C)(=O)=O)c[nH]1	0.0

**C10H16O2 (±0.9 kJ/mol)**

isomer	ΔH relative to the lowest isomer listed (kJ/mol)
CC(=O)C/C=C\[C@H](C=O)C(C)C	2.5
CC(=O)C/C=C/[C@H](C=O)C(C)C	0.0

**C5H9NO3S (±1.9 kJ/mol)**

isomer	ΔH relative to the lowest isomer listed (kJ/mol)
C#CCNS(=O)(=O)CCO	148.0
CC(=O)[C@H]1C[C@@H]1S(N)(=O)=O	0.0

**C11H22N4O2Si (±1.2 kJ/mol)**

isomer	ΔH relative to the lowest isomer listed (kJ/mol)
CCC[Si@](C)(c1cnc(CN)[nH]1)[C@H](NO)C(C)=O	6.7
CCC[Si@](C)(c1cnc(CN)[nH]1)[C@@H](NO)C(C)=O	0.0